Conformers of CSC(=O)/C=C/[C@@H](O)C(C)(C)C (calculated, gas phase, atoms numbered as in the SMILES, hydrogens last, ±0.004 eV):

conformer: shape | ΔE (eV)
- 1: C1-S2-C3-O4 0°; S2-C3-C5-C6 180°; C5-C6-C7-O8 -12°; C6-C7-O8-H19 -61°; C6-C7-C9-C10 56° | 0.000
- 2: C1-S2-C3-O4 0°; S2-C3-C5-C6 -180°; C5-C6-C7-O8 1°; C6-C7-O8-H19 64°; C6-C7-C9-C10 -63° | 0.031
- 3: C1-S2-C3-O4 0°; S2-C3-C5-C6 0°; C5-C6-C7-O8 123°; C6-C7-O8-H19 -57°; C6-C7-C9-C10 179° | 0.034
- 4: C1-S2-C3-O4 0°; S2-C3-C5-C6 177°; C5-C6-C7-O8 119°; C6-C7-O8-H19 55°; C6-C7-C9-C10 177° | 0.070